Isomers (computed, gas phase, 298.15 K, ±0.19 kcal/mol)

**C9H14O2**

isomer: enthalpy above the lowest of these (kcal/mol)
- C=CC/C=C(/O)CCC(C)=O: 1.6
- C=CC/C=C(\O)CCC(C)=O: 0.0

**C5H7Cl**

- C=C[C@@H]1C[C@@H]1Cl: 1.2
- C=C[C@@H]1C[C@H]1Cl: 0.0

**C7H9NO**

- CC#C[C@@H]1NC(=O)[C@H]1C: 0.1
- CC#C[C@@H]1NC(=O)[C@@H]1C: 0.0